Computed geometry (isolated molecules, Å, at the energy minimum)

16
C5H3N5O3
C 0.719 -0.928 -0.870
H -2.443 3.975 3.722
N 3.053 -1.261 -1.080
O -1.027 1.207 1.084
N 1.675 -2.530 -2.327
O -2.826 3.353 3.099
N -1.693 2.747 2.552
H 3.272 -3.568 -3.224
C -1.393 0.273 0.173
C -2.049 1.882 1.700
H -3.063 1.633 1.420
O -2.517 0.002 -0.136
N 3.789 -2.053 -1.786
C -0.219 -0.361 -0.378
C 2.942 -2.814 -2.535
N 1.780 -1.557 -1.413

Structure: O=C(C#Cn1ncnn1)O/C=N/O

16
C5H3N5O3
O 3.282 1.716 1.971
C -0.238 0.211 -0.600
H 2.496 2.992 -0.877
N -1.917 -1.667 -0.215
C -1.032 -0.673 -0.424
H 4.004 1.992 2.540
N -2.893 -1.982 -1.075
C 2.520 2.387 0.012
N 3.404 2.590 0.897
C -3.466 -2.984 -0.445
O 0.664 1.964 -1.859
O 1.573 1.403 0.147
C 0.686 1.285 -0.874
N -1.896 -2.442 0.889
H -4.314 -3.517 -0.833
N -2.873 -3.275 0.747

Structure: O=C(C#Cn1ncnn1)O/C=N\O

29
C12H13NO2S
H -1.286 0.491 1.613
C -2.371 -3.357 -3.122
C -2.036 -2.324 -2.186
C 1.972 3.069 1.155
H 0.008 2.761 1.809
H 1.154 1.719 2.588
N -2.638 -4.191 -3.881
H 3.215 0.727 1.862
H -1.637 -1.818 1.139
C 3.054 0.004 1.064
O 0.992 -0.771 2.517
C -0.969 0.760 0.604
S 1.348 -0.545 1.090
C -1.409 -0.047 -1.736
C -1.675 -1.600 0.080
C 0.542 1.029 0.628
H 0.908 1.270 -0.373
C -1.739 -1.039 -2.646
C -1.371 -0.315 -0.367
H 3.288 0.435 0.093
C -2.006 -2.603 -0.820
H -2.237 -3.600 -0.473
H -1.181 0.949 -2.093
H -1.768 -0.829 -3.705
O 2.531 3.003 0.087
C 0.885 2.136 1.611
H 2.235 3.866 1.872
H -1.464 1.697 0.343
H 3.659 -0.880 1.247

Structure: C[S@@](=O)[C@H](CC=O)Cc1ccc(C#N)cc1

25
C11H9F3N2
C 1.013 0.770 -0.563
F 3.093 -1.047 2.564
H 1.692 0.022 -2.560
F 4.608 -1.208 1.032
H 3.640 -0.890 -1.178
C 3.665 -0.403 1.553
C -2.693 -0.618 1.348
C 1.799 0.147 -1.498
C -3.622 -1.033 0.398
H -0.894 0.499 1.713
H -2.799 -0.926 2.379
H -2.297 0.484 -2.325
C -1.471 0.593 -0.350
C -0.300 1.457 -0.755
H -4.452 -1.661 0.689
N 1.584 0.650 0.683
H -0.295 2.373 -0.163
H -0.406 1.743 -1.801
F 4.288 0.662 2.057
C -2.406 0.175 -1.293
C -3.477 -0.634 -0.924
C 2.683 -0.033 0.492
C -1.625 0.189 0.978
N 2.869 -0.364 -0.808
H -4.195 -0.949 -1.668

Structure: FC(F)(F)c1nc(Cc2ccccc2)c[nH]1

37
C14H14N6O2S
N -3.379 -0.458 0.837
C 0.469 1.075 -1.404
C -0.644 -1.522 -1.006
H -0.593 -4.693 0.186
C 2.725 0.135 -1.225
C -0.878 2.859 -2.307
H 3.176 -0.795 -1.571
N -0.766 2.989 -1.016
H -1.300 -0.775 -1.424
O 3.214 -0.409 1.074
C 0.719 -1.254 -0.804
H -3.243 1.559 0.109
C 0.010 1.982 -0.491
N 1.278 -0.039 -1.169
H -1.439 3.544 -2.925
H -0.779 2.144 2.850
C 0.283 1.958 0.979
N 1.552 -2.141 -0.254
C -1.002 2.080 1.789
H 2.750 -1.191 0.693
H 1.779 -4.030 0.520
N -1.642 -0.221 2.269
N -1.864 0.931 1.598
H -2.169 -2.991 -0.788
H -2.686 -2.030 2.124
C -0.252 -3.712 -0.104
H 0.804 1.041 1.254
O 3.830 1.594 0.328
C -2.579 -1.016 1.782
H -1.557 2.963 1.482
C 3.321 0.524 0.125
S -0.071 1.512 -2.995
C -1.121 -2.765 -0.648
C -2.892 0.769 0.750
C 1.066 -3.347 0.077
H 2.944 0.935 -1.926
H 0.936 2.795 1.234

Structure: O=C(O)CN(c1ccccn1)c1scnc1CCn1cncn1

51
C16H27N3O4S
C 4.045 -1.077 -4.215
N -1.527 2.232 -0.619
C 4.613 -0.764 -2.836
H -2.563 1.116 3.567
H 5.611 -0.335 -2.922
H 2.217 -1.825 -5.096
O 1.889 0.926 0.252
H -4.050 -0.598 2.299
H 4.023 -0.160 -4.811
H -0.153 -0.957 -0.333
C -2.087 -0.297 1.564
H -3.519 0.427 0.203
N -2.855 0.186 3.840
H -1.024 -0.400 1.776
C -2.740 -2.108 3.210
H -3.285 -1.997 5.308
H -1.651 -2.621 5.050
O 1.097 1.954 -1.870
S 1.298 0.785 -1.047
H -1.918 -0.743 -2.140
H 4.690 -1.782 -4.739
N -1.261 3.340 2.701
H -0.260 3.422 2.680
C 1.713 -0.684 -3.343
H 1.611 0.254 -3.893
H -1.895 -2.545 2.676
C -3.026 -0.688 2.664
H -1.084 0.775 -2.746
H 4.715 -1.693 -2.267
C 2.632 -1.637 -4.105
H 2.311 -1.277 -1.345
H 4.103 0.392 -1.072
O -3.061 3.247 1.295
H -1.939 -0.026 5.721
H -0.863 -0.417 4.370
H 3.660 1.155 -2.596
H 2.664 -2.599 -3.587
H -1.752 3.961 3.318
C -2.392 -1.909 4.692
H -0.834 2.559 -1.287
C -0.248 -0.017 -0.858
C -1.322 0.128 -1.912
C -1.888 3.120 1.502
O -0.947 2.677 0.618
H 0.718 -1.119 -3.247
C 2.297 -0.376 -1.967
C -1.514 0.791 -0.591
C 3.711 0.198 -2.069
H -3.591 -2.770 3.068
C -1.900 -0.470 4.728
C -2.469 0.248 0.410

Structure: NC(=O)ON[C@@]1(/C=C/[C@H]2CCCN2)C[C@H]1S(=O)(=O)C1CCCCC1